## Bond lengths and angles (computed, isolated molecules, atoms numbered as in the SMILES, hydrogens last)

### C1CC[C@@]23CCCC[C@@H]2SCC[C@H]3C1

bond,length (Å)
C1-C2,1.526
C2-C3,1.528
C3-C4,1.538
C4-C5,1.545
C5-C6,1.523
C6-C7,1.520
C7-C8,1.523
C8-C9,1.532
C9-S10,1.816
S10-C11,1.805
C11-C12,1.518
C12-C13,1.535
C13-C14,1.535
C14-C1,1.528
C9-C4,1.549
C13-C4,1.550
C1-H15,1.091
C1-H16,1.092
C2-H17,1.091
C2-H18,1.092
C3-H19,1.091
C3-H20,1.094
C5-H21,1.088
C5-H22,1.096
C6-H23,1.091
C6-H24,1.093
C7-H25,1.094
C7-H26,1.091
C8-H27,1.090
C8-H28,1.092
C9-H29,1.096
C11-H30,1.091
C11-H31,1.089
C12-H32,1.090
C12-H33,1.094
C13-H34,1.095
C14-H35,1.092
C14-H36,1.093

angle,value (degrees)
C2-C1-C14,111.6
C1-C2-C3,111.4
C2-C3-C4,113.1
C3-C4-C5,107.9
C3-C4-C9,109.9
C3-C4-C13,109.2
C5-C4-C9,106.5
C5-C4-C13,111.3
C9-C4-C13,112.0
C4-C5-C6,115.0
C5-C6-C7,110.2
C6-C7-C8,110.2
C7-C8-C9,112.0
C8-C9-S10,110.3

### C1CC[C@@]23CCCN[C@@H]2NN[C@H]3C1

bond,length (Å)
C1-C2,1.539
C2-C3,1.527
C3-C4,1.532
C4-C5,1.536
C5-C6,1.524
C6-C7,1.518
C7-N8,1.459
N8-C9,1.439
C9-N10,1.472
N10-N11,1.440
N11-C12,1.489
C12-C13,1.519
C13-C1,1.532
C9-C4,1.536
C12-C4,1.543
C1-H14,1.091
C1-H15,1.090
C2-H16,1.092
C2-H17,1.090
C3-H18,1.093
C3-H19,1.090
C5-H20,1.094
C5-H21,1.092
C6-H22,1.091
C6-H23,1.091
C7-H24,1.089
C7-H25,1.100
N8-H26,1.010
C9-H27,1.094
N10-H28,1.014
N11-H29,1.012
C12-H30,1.095
C13-H31,1.092
C13-H32,1.094

angle,value (degrees)
C2-C1-C13,111.6
C1-C2-C3,111.3
C2-C3-C4,110.6
C3-C4-C5,111.3
C3-C4-C9,113.2
C3-C4-C12,111.5
C5-C4-C9,109.7
C5-C4-C12,109.8
C9-C4-C12,100.8
C4-C5-C6,112.6
C5-C6-C7,109.8
C6-C7-N8,109.0
C7-N8-C9,115.3
N8-C9-N10,115.3

### C1CC[C@@]23CCCN[C@H]2NN[C@@H]3C1

bond,length (Å)
C1-C2,1.546
C2-C3,1.547
C3-C4,1.533
C4-C5,1.537
C5-C6,1.549
C6-C7,1.550
C7-N8,1.478
N8-C9,1.437
C9-N10,1.463
N10-N11,1.497
N11-C12,1.471
C12-C13,1.506
C13-C1,1.545
C9-C4,1.536
C12-C4,1.535
C1-H14,1.091
C1-H15,1.093
C2-H16,1.091
C2-H17,1.091
C3-H18,1.092
C3-H19,1.090
C5-H20,1.089
C5-H21,1.092
C6-H22,1.091
C6-H23,1.092
C7-H24,1.092
C7-H25,1.089
N8-H26,1.014
C9-H27,1.097
N10-H28,1.015
N11-H29,1.015
C12-H30,1.098
C13-H31,1.091
C13-H32,1.091

angle,value (degrees)
C2-C1-C13,115.5
C1-C2-C3,116.4
C2-C3-C4,107.1
C3-C4-C5,109.1
C3-C4-C9,121.9
C3-C4-C12,102.9
C5-C4-C9,101.5
C5-C4-C12,122.7
C9-C4-C12,100.0
C4-C5-C6,106.8
C5-C6-C7,116.1
C6-C7-N8,116.5
C7-N8-C9,103.9
N8-C9-N10,120.7

### C1CC[C@@]23CCCO[C@@H]2CCS[C@@H]3C1

bond,length (Å)
C1-C2,1.525
C2-C3,1.525
C3-C4,1.541
C4-C5,1.535
C5-C6,1.527
C6-C7,1.519
C7-O8,1.421
O8-C9,1.425
C9-C10,1.528
C10-C11,1.520
C11-S12,1.805
S12-C13,1.810
C13-C14,1.526
C14-C1,1.526
C9-C4,1.541
C13-C4,1.543
C1-H15,1.091
C1-H16,1.094
C2-H17,1.091
C2-H18,1.093
C3-H19,1.096
C3-H20,1.088
C5-H21,1.092
C5-H22,1.089
C6-H23,1.092
C6-H24,1.091
C7-H25,1.088
C7-H26,1.095
C9-H27,1.095
C10-H28,1.093
C10-H29,1.089
C11-H30,1.089
C11-H31,1.092
C13-H32,1.098
C14-H33,1.092
C14-H34,1.091

angle,value (degrees)
C2-C1-C14,111.6
C1-C2-C3,111.0
C2-C3-C4,113.0
C3-C4-C5,111.4
C3-C4-C9,108.1
C3-C4-C13,106.0
C5-C4-C9,108.3
C5-C4-C13,113.0
C9-C4-C13,109.9
C4-C5-C6,111.1
C5-C6-C7,110.9
C6-C7-O8,112.1
C7-O8-C9,113.7
O8-C9-C10,110.7

### C1CC[C@@]23CCCO[C@@H]2CCS[C@H]3C1

bond,length (Å)
C1-C2,1.532
C2-C3,1.522
C3-C4,1.554
C4-C5,1.535
C5-C6,1.527
C6-C7,1.518
C7-O8,1.420
O8-C9,1.426
C9-C10,1.525
C10-C11,1.518
C11-S12,1.802
S12-C13,1.812
C13-C14,1.528
C14-C1,1.538
C9-C4,1.543
C13-C4,1.552
C1-H15,1.091
C1-H16,1.091
C2-H17,1.090
C2-H18,1.093
C3-H19,1.088
C3-H20,1.094
C5-H21,1.094
C5-H22,1.092
C6-H23,1.092
C6-H24,1.090
C7-H25,1.095
C7-H26,1.088
C9-H27,1.094
C10-H28,1.089
C10-H29,1.093
C11-H30,1.089
C11-H31,1.091
C13-H32,1.095
C14-H33,1.092
C14-H34,1.088

angle,value (degrees)
C2-C1-C14,111.0
C1-C2-C3,110.0
C2-C3-C4,112.4
C3-C4-C5,110.3
C3-C4-C9,107.4
C3-C4-C13,107.9
C5-C4-C9,109.1
C5-C4-C13,109.4
C9-C4-C13,112.7
C4-C5-C6,112.4
C5-C6-C7,110.9
C6-C7-O8,111.7
C7-O8-C9,113.6
O8-C9-C10,111.1

### C1CC[C@@]23CCCO[C@H]2CCS[C@@H]3C1

bond,length (Å)
C1-C2,1.532
C2-C3,1.532
C3-C4,1.537
C4-C5,1.536
C5-C6,1.534
C6-C7,1.527
C7-O8,1.423
O8-C9,1.415
C9-C10,1.512
C10-C11,1.543
C11-S12,1.836
S12-C13,1.810
C13-C14,1.519
C14-C1,1.534
C9-C4,1.539
C13-C4,1.539
C1-H15,1.094
C1-H16,1.091
C2-H17,1.091
C2-H18,1.092
C3-H19,1.088
C3-H20,1.094
C5-H21,1.094
C5-H22,1.088
C6-H23,1.092
C6-H24,1.091
C7-H25,1.088
C7-H26,1.097
C9-H27,1.099
C10-H28,1.090
C10-H29,1.090
C11-H30,1.088
C11-H31,1.089
C13-H32,1.095
C14-H33,1.091
C14-H34,1.091

angle,value (degrees)
C2-C1-C14,113.5
C1-C2-C3,113.1
C2-C3-C4,110.4
C3-C4-C5,110.9
C3-C4-C9,113.8
C3-C4-C13,104.3
C5-C4-C9,103.4
C5-C4-C13,115.7
C9-C4-C13,109.0
C4-C5-C6,109.1
C5-C6-C7,112.8
C6-C7-O8,113.1
C7-O8-C9,108.2
O8-C9-C10,113.3